Bond dissociation enthalpies, computed (isolated molecules, 298.15 K, machine-learned potential, ±0.5 kcal/mol)

CP(C)c1ccc([SiH3])[nH]1:

bond	radicals formed	bond dissociation enthalpy (kcal/mol)
C-P	methyl radical, [CH3] + C[P]c1ccc([SiH3])[nH]1	68.8
Si-H	CP(C)c1ccc([SiH2])[nH]1 + hydrogen atom, [H]	89.7
N-H	CP(C)C1=CC=C([SiH3])[N]1 + hydrogen atom, [H]	93.9
C-P	C[P]C + [SiH3]c1cc[c][nH]1	94.5
C-H	[CH2]P(C)c1ccc([SiH3])[nH]1 + hydrogen atom, [H]	97.1
C-Si	CP(C)c1cc[c][nH]1 + [SiH3]	107.2
C-H	CP(C)c1c[c]c([SiH3])[nH]1 + hydrogen atom, [H]	118.1
C-H	CP(C)c1[c]cc([SiH3])[nH]1 + hydrogen atom, [H]	118.6

O=C(O)c1cc(Cl)[nH]n1:

bond	radicals formed	bond dissociation enthalpy (kcal/mol)
C-Cl	O=C(O)c1c[c][nH]n1 + chlorine atom, [Cl]	100.5
N-H	O=C(O)C1=N[N]C(Cl)=C1 + hydrogen atom, [H]	105.6
C-O	O=[C]c1cc(Cl)[nH]n1 + hydroxyl radical, [OH]	109.5
C-C	O=[C]O + Clc1c[c]n[nH]1	109.7
O-H	[O]C(=O)c1cc(Cl)[nH]n1 + hydrogen atom, [H]	110.8
C-H	O=C(O)c1[c]c(Cl)[nH]n1 + hydrogen atom, [H]	123.8

[N-]=[N+]=NC(=O)Cc1cccs1:

bond	radicals formed	bond dissociation enthalpy (kcal/mol)
C-C	[N-]=[N+]=N[C]=O + [CH2]c1cccs1	73.6
C-N	[N]=[N+]=[N-] + O=[C]Cc1cccs1	78.0
C-H	[N-]=[N+]=NC(=O)[CH]c1cccs1 + hydrogen atom, [H]	80.8
C-C	[CH2]C(=O)N=[N+]=[N-] + [c]1cccs1	101.6
C-H	[N-]=[N+]=NC(=O)Cc1c[c]cs1 + hydrogen atom, [H]	115.6
C-H	[N-]=[N+]=NC(=O)Cc1[c]ccs1 + hydrogen atom, [H]	115.8
C-H	[N-]=[N+]=NC(=O)Cc1cc[c]s1 + hydrogen atom, [H]	117.8